Calculated vibrations of C[Si](C)(C)/C(=C\N(Cc1cncnc1F)c1occc1N)CO, C15H21FN4O2Si (gas phase, harmonic):

Frequencies (harmonic, cm-1): 17, 27, 37, 46, 52, 76, 85, 96, 104, 135, 140, 153, 167, 175, 188, 207, 211, 225, 226, 237, 257, 263, 273, 288, 299, 322, 331, 355, 376, 413, 425, 448, 514, 544, 557, 583, 589, 612, 623, 633, 656, 673, 684, 697, 703, 712, 724, 735, 771, 778, 785, 791, 801, 847, 862, 866, 870, 892, 899, 913, 954, 982, 1017, 1026, 1045, 1049, 1071, 1102, 1129, 1163, 1169, 1194, 1226, 1236, 1244, 1247, 1259, 1279, 1284, 1295, 1299, 1314, 1321, 1330, 1390, 1396, 1422, 1438, 1439, 1458, 1462, 1464, 1469, 1474, 1478, 1482, 1488, 1494, 1531, 1557, 1608, 1646, 1651, 1660, 1707, 3005, 3024, 3028, 3030, 3057, 3064, 3096, 3103, 3105, 3107, 3107, 3111, 3133, 3139, 3176, 3202, 3251, 3292, 3481, 3620, 3829
Zero-point energy: 220.0 kcal/mol
Entropy at 298.15 K (vibrations below 60 cm^-1 counted as 60): 692.5 J/(mol K)
Rotational constants (GHz): 0.405, 0.156, 0.146